**Vibrations (calculated, isolated molecules, harmonic)**

Cc1ccc(CO[SiH2]C(F)(F)F)cc1, C9H11F3OSi

Frequencies (harmonic, cm-1): 5, 22, 27, 45, 62, 78, 134, 165, 212, 256, 285, 307, 368, 382, 414, 420, 477, 500, 529, 562, 646, 650, 720, 736, 742, 763, 779, 836, 856, 859, 892, 960, 967, 988, 990, 1024, 1041, 1065, 1100, 1123, 1132, 1134, 1203, 1238, 1251, 1256, 1273, 1330, 1352, 1406, 1418, 1446, 1497, 1502, 1521, 1557, 1626, 1666, 2284, 2314, 3041, 3055, 3108, 3112, 3130, 3169, 3173, 3185, 3190
Zero-point energy: 4.994 eV
Entropy at 298.15 K (vibrations below 60 cm^-1 counted as 60): 514.2 J/(mol K)
Rotational constants (GHz): 1.190, 0.315, 0.288

Cc1ccc(CO[SiH2]CCl)cc1, C9H13ClOSi

Frequencies (harmonic, cm-1): 22, 31, 44, 57, 88, 108, 137, 178, 216, 283, 290, 372, 390, 413, 472, 510, 576, 650, 684, 718, 746, 756, 768, 787, 832, 846, 857, 859, 902, 962, 966, 988, 990, 1024, 1042, 1066, 1111, 1123, 1132, 1200, 1202, 1236, 1250, 1270, 1331, 1350, 1401, 1419, 1442, 1446, 1495, 1503, 1517, 1555, 1624, 1665, 2240, 2293, 3034, 3041, 3084, 3098, 3108, 3131, 3152, 3169, 3170, 3185, 3188
Zero-point energy: 5.381 eV
Entropy at 298.15 K (vibrations below 60 cm^-1 counted as 60): 491.8 J/(mol K)
Rotational constants (GHz): 0.886, 0.496, 0.364